## Geometry and vibrations, computed (isolated molecules, Å, at the energy minimum)

### CC[Si](C)(C)c1ccc(F)c(C(F)F)c1/C=N\C1CNNC1, C15H22F3N3Si

Harmonic vibrations (cm^-1): 28, 31, 39, 54, 56, 69, 73, 84, 108, 114, 126, 140, 153, 157, 180, 185, 193, 212, 220, 245, 270, 274, 298, 314, 330, 359, 372, 384, 402, 479, 498, 535, 575, 591, 605, 615, 642, 667, 682, 692, 698, 711, 746, 762, 770, 794, 820, 834, 840, 854, 859, 869, 894, 908, 921, 952, 971, 974, 978, 983, 999, 1012, 1020, 1044, 1088, 1098, 1116, 1121, 1134, 1140, 1220, 1232, 1235, 1264, 1266, 1272, 1278, 1290, 1296, 1301, 1304, 1325, 1349, 1385, 1390, 1399, 1416, 1428, 1436, 1437, 1456, 1460, 1465, 1467, 1474, 1488, 1502, 1507, 1510, 1516, 1530, 1622, 1637, 1695, 3017, 3028, 3028, 3031, 3031, 3045, 3058, 3072, 3102, 3104, 3106, 3107, 3113, 3114, 3125, 3126, 3132, 3143, 3173, 3217, 3496, 3518
Zero-point energy: 9.714 eV
Entropy at 298.15 K (vibrations below 60 cm^-1 counted as 60): 685.4 J/(mol K)
Rotational constants (GHz): 0.282, 0.236, 0.155

44
CC[Si](C)(C)c1ccc(F)c(C(F)F)c1/C=N\C1CNNC1
C -0.0177 -0.1860 -4.3644
C 1.2213 -0.5375 -3.5372
Si 1.1435 0.0263 -1.7494
C 1.0395 1.8903 -1.7462
C 2.6841 -0.5558 -0.8688
C -0.3531 -0.8289 -0.9638
C -0.5566 -2.1661 -1.3445
C -1.6099 -2.9277 -0.8653
C -2.4937 -2.3259 0.0085
F -3.5296 -3.0478 0.4686
C -2.3536 -1.0121 0.4244
C -3.3727 -0.4392 1.3629
F -2.8316 -0.2468 2.5980
F -3.7935 0.7779 0.9264
C -1.2610 -0.2671 -0.0512
C -1.0911 1.1525 0.4037
N -0.4061 1.5683 1.3894
C 0.3098 0.6319 2.2405
C -0.2197 0.7550 3.6899
N 0.8666 1.3339 4.5017
N 1.7841 1.9560 3.5934
C 1.7575 1.1235 2.3921
H 0.0878 -0.5024 -5.4015
H -0.1987 0.8893 -4.3665
H -0.9099 -0.6658 -3.9607
H 1.4130 -1.6129 -3.5848
H 2.1073 -0.0659 -3.9744
H 0.0972 2.2473 -2.1635
H 1.1480 2.3224 -0.7530
H 1.8449 2.2759 -2.3758
H 2.6964 -0.2499 0.1768
H 2.7544 -1.6446 -0.8985
H 3.5772 -0.1499 -1.3474
H 0.1286 -2.6295 -2.0433
H -1.7624 -3.9547 -1.1615
H -4.2447 -1.0763 1.4763
H -1.6039 1.9068 -0.1886
H 0.2626 -0.3971 1.8750
H -1.0741 1.4288 3.6949
H -0.5343 -0.2028 4.0996
H 1.3914 0.5890 4.9422
H 1.3785 2.8580 3.3713
H 2.0998 1.6863 1.5250
H 2.4246 0.2734 2.5496

### OCCNCO[C@@H]1CCCNc2nonc21, C9H16N4O3

Harmonic vibrations (cm^-1): 23, 26, 47, 66, 105, 122, 167, 202, 227, 239, 255, 309, 329, 341, 374, 386, 454, 487, 537, 547, 559, 604, 613, 696, 709, 717, 754, 785, 844, 849, 863, 902, 906, 933, 970, 981, 1012, 1018, 1041, 1058, 1062, 1107, 1112, 1129, 1148, 1180, 1201, 1216, 1240, 1265, 1284, 1298, 1316, 1320, 1350, 1370, 1376, 1382, 1398, 1401, 1404, 1430, 1437, 1446, 1483, 1495, 1499, 1499, 1510, 1516, 1518, 1534, 1559, 1648, 2998, 3019, 3024, 3031, 3032, 3049, 3056, 3082, 3093, 3096, 3105, 3106, 3112, 3572, 3598, 3766
Zero-point energy: 7.373 eV
Entropy at 298.15 K (vibrations below 60 cm^-1 counted as 60): 513.6 J/(mol K)
Rotational constants (GHz): 0.950, 0.281, 0.241

32
OCCNCO[C@@H]1CCCNc2nonc21
O 3.2831 -0.0778 -3.7352
C 2.9924 -0.9256 -2.6445
C 1.4956 -1.1259 -2.4987
N 0.8377 0.1777 -2.3829
C 0.8623 0.7612 -1.0855
O 0.1984 -0.0841 -0.1394
C 0.2569 0.4120 1.1868
C -0.0861 -0.7277 2.1364
C -1.3183 -1.5464 1.7391
C -2.5166 -0.7374 1.2540
N -2.7924 0.4303 2.0971
C -2.0475 1.5495 1.8114
N -2.4794 2.7757 1.9201
O -1.3936 3.5711 1.5992
N -0.3079 2.8116 1.2834
C -0.6778 1.5688 1.4005
H 2.6227 0.6231 -3.6943
H 3.4130 -0.5197 -1.7176
H 3.4769 -1.8821 -2.8335
H 1.2792 -1.7786 -1.6488
H 1.1203 -1.6017 -3.4036
H -0.1086 0.1398 -2.7302
H 0.3733 1.7362 -1.1173
H 1.8970 0.8997 -0.7584
H 1.2684 0.7752 1.3967
H 0.7714 -1.3973 2.2001
H -0.2323 -0.2985 3.1291
H -1.0508 -2.2367 0.9390
H -1.6116 -2.1452 2.6022
H -3.4039 -1.3669 1.2717
H -2.3513 -0.4273 0.2193
H -3.7706 0.6469 2.2039

### CS(=O)(=O)C[C@@H](CO)c1ccncc1, C9H13NO3S

Harmonic vibrations (cm^-1): 24, 50, 72, 94, 164, 166, 194, 205, 227, 243, 314, 319, 339, 374, 383, 484, 496, 556, 563, 585, 652, 680, 736, 760, 776, 797, 844, 894, 899, 930, 976, 981, 986, 1005, 1010, 1012, 1068, 1095, 1107, 1130, 1163, 1175, 1221, 1237, 1244, 1267, 1279, 1344, 1353, 1357, 1366, 1388, 1418, 1436, 1447, 1450, 1463, 1463, 1512, 1531, 1607, 1646, 3048, 3061, 3063, 3066, 3106, 3130, 3168, 3169, 3175, 3177, 3187, 3207, 3766
Zero-point energy: 5.944 eV
Entropy at 298.15 K (vibrations below 60 cm^-1 counted as 60): 485.8 J/(mol K)
Rotational constants (GHz): 1.319, 0.336, 0.308

27
CS(=O)(=O)C[C@@H](CO)c1ccncc1
C 2.3721 1.8863 -2.3078
S 2.1167 0.3262 -1.5254
O 3.1766 0.1479 -0.5644
O 1.9152 -0.6656 -2.5408
C 0.5897 0.5467 -0.6414
C 0.0285 -0.7800 -0.1156
C 1.0247 -1.5219 0.7899
O 1.6650 -0.6755 1.7257
C -1.2859 -0.4866 0.5664
C -2.4925 -0.7377 -0.0795
C -3.6863 -0.4390 0.5671
N -3.7550 0.0854 1.7921
C -2.5920 0.3208 2.4067
C -1.3473 0.0602 1.8473
H 3.3177 1.7962 -2.8375
H 1.5629 2.0740 -3.0075
H 2.4375 2.6613 -1.5493
H 0.7913 1.2363 0.1778
H -0.1142 1.0030 -1.3376
H -0.1702 -1.4228 -0.9757
H 1.7642 -2.0279 0.1672
H 0.4834 -2.2798 1.3544
H 2.4412 -0.3180 1.2800
H -2.5083 -1.1680 -1.0723
H -4.6328 -0.6313 0.0782
H -2.6597 0.7427 3.4012
H -0.4424 0.2669 2.4007

### Cc1ccc(/C=C/C=N/C(C)C)cc1, C13H17N

Harmonic vibrations (cm^-1): 5, 24, 43, 54, 58, 137, 174, 188, 222, 224, 257, 262, 325, 358, 378, 398, 412, 475, 496, 524, 550, 596, 652, 720, 777, 817, 847, 852, 873, 876, 934, 963, 966, 976, 977, 985, 1007, 1009, 1038, 1064, 1132, 1152, 1161, 1185, 1202, 1211, 1237, 1244, 1280, 1321, 1328, 1343, 1358, 1363, 1401, 1406, 1417, 1418, 1444, 1488, 1494, 1496, 1501, 1502, 1517, 1553, 1614, 1660, 1670, 1693, 2960, 2997, 3037, 3038, 3039, 3105, 3117, 3121, 3121, 3124, 3128, 3136, 3168, 3173, 3184, 3185, 3196
Zero-point energy: 7.260 eV
Entropy at 298.15 K (vibrations below 60 cm^-1 counted as 60): 513.5 J/(mol K)
Rotational constants (GHz): 2.905, 0.189, 0.184

31
Cc1ccc(/C=C/C=N/C(C)C)cc1
C -3.3554 4.3482 -2.6333
C -2.3768 3.3970 -2.0061
C -1.0495 3.7654 -1.7975
C -0.1554 2.8945 -1.1880
C -0.5554 1.6225 -0.7701
C 0.4237 0.7414 -0.1360
C 0.2262 -0.5252 0.2670
C 1.2837 -1.2993 0.8909
N 1.1015 -2.5059 1.2594
C 2.2252 -3.1916 1.8787
C 1.8156 -3.6207 3.2795
C 2.5936 -4.3929 1.0213
C -1.8885 1.2527 -0.9824
C -2.7777 2.1257 -1.5889
H -3.7845 5.0128 -1.8823
H -4.1750 3.8109 -3.1066
H -2.8728 4.9693 -3.3859
H -0.7109 4.7431 -2.1154
H 0.8716 3.2010 -1.0349
H 1.4093 1.1723 0.0146
H -0.7235 -1.0297 0.1451
H 2.2483 -0.7941 1.0309
H 3.0924 -2.5195 1.9478
H 1.5526 -2.7568 3.8881
H 2.6297 -4.1560 3.7679
H 0.9475 -4.2768 3.2249
H 3.4062 -4.9543 1.4821
H 1.7302 -5.0490 0.9164
H 2.9075 -4.0794 0.0268
H -2.2360 0.2775 -0.6707
H -3.8035 1.8170 -1.7436